**Reaction enthalpies from bond strengths (calculated, isolated molecules, 298.15 K, bond dissociation enthalpies in kJ/mol, ±1.8 kJ/mol)**

CC(C)(S)CCO + hydrogen ([H][H]) → CCC(C)(C)S + water (O): ΔH -89 kJ/mol
  broken: C-O in CC(C)(S)CCO 394, H-H in hydrogen ([H][H]) 435
  formed: C-H in CCC(C)(C)S 422, O-H in water (O) 496